Proton affinities of CC(=O)Oc1cnc(C(C)C)nc1, computed (gas phase, 298.15 K, ±2 kJ/mol)

{"ion_formed": "CC(=O)Oc1cnc(C(C)C)[nH+]c1", "atom": "N", "proton_affinity_kj_per_mol": 927.7}
{"ion_formed": "CC(=[OH+])Oc1cnc(C(C)C)nc1", "atom": "O", "proton_affinity_kj_per_mol": 799.6}